Computed tautomers (gas phase, 298.15 K, ±1 to 3 kJ/mol):

tautomer A                        tautomer B                        ΔH (A to B) (kJ/mol)  ΔG (A to B) (kJ/mol)
COC(=O)CC(=O)OC(=O)Cc1ccc(N)cc1   COC(O)=CC(=O)OC(O)=Cc1ccc(N)cc1   99                    103
COC(=O)CC(=O)OC(=O)Cc1ccc(N)cc1   COC(=O)C=C(O)OC(=O)Cc1ccc(N)cc1   30                    32
COC(=O)CC(=O)OC(=O)Cc1ccc(N)cc1   COC(=O)C=C(O)OC(O)=Cc1ccc(N)cc1   104                   108
COC(=O)CC(=O)OC(=O)Cc1ccc(N)cc1   COC(=O)CC(=O)OC(O)=Cc1ccc(N)cc1   66                    66
CCCC(O)CNC(C)=O                   C=C(O)NCC(O)CCC                   110                   112
CCCC(O)CNC(C)=O                   CCCC(O)CN=C(C)O                   55                    52
C=CCC=N                           C=CC=CN                           -15                   -13
CC(=O)CNc1cccc(C(F)(F)F)c1        CC(O)=CNc1cccc(C(F)(F)F)c1        31                    35
CC(=O)CNc1cccc(C(F)(F)F)c1        C=C(O)CNc1cccc(C(F)(F)F)c1        52                    57
CC(=O)CNc1cccc(C(F)(F)F)c1        CC(O)C=Nc1cccc(C(F)(F)F)c1        38                    41
O=C1CCC(F)CC1Br                   OC1=CCC(F)CC1Br                   32                    32
O=C1CCC(F)CC1Br                   OC1=C(Br)CC(F)CC1                 21                    22
NC(=O)CNC(=O)c1cccc(O)c1          NC(=O)CN=C(O)C1=CC=CC(=O)C1       116                   115
NC(=O)CNC(=O)c1cccc(O)c1          NC(O)=CNC(=O)C1=CC(=O)C=CC1       154                   154
NC(=O)CNC(=O)c1cccc(O)c1          NC(=O)CN=C(O)c1cccc(O)c1          48                    50
NC(=O)CNC(=O)c1cccc(O)c1          NC(O)=CNC(=O)C1=CC=CC(=O)C1       162                   160
CC(=O)NC1CC(S(C)(=O)=O)CCC1N(C)C  CC(O)=NC1CC(S(C)(=O)=O)CCC1N(C)C  47                    53
CC(=O)NC1CC(S(C)(=O)=O)CCC1N(C)C  C=C(O)NC1CC(S(C)(=O)=O)CCC1N(C)C  110                   115
CCc1cccc(NCOC(C)=O)c1             C=C(O)OCNc1cccc(CC)c1             115                   116